## Conformers (calculated, gas phase, atoms numbered as in the SMILES, hydrogens last, from a machine-learned potential, ±0.004 eV)

### c1cc(CCC[C@H]2Cc3[nH]ccc3S2)on1

| conformer | shape | ΔE (eV) |
| --- | --- | --- |
| 1 | C2-C3-C4-C5 114°; C3-C4-C5-C6 -67°; C4-C5-C6-C7 124°; C5-C6-C7-C8 -65° | 0.000 |
| 2 | C2-C3-C4-C5 122°; C3-C4-C5-C6 -55°; C4-C5-C6-C7 -55°; C5-C6-C7-C8 -177° | 0.002 |
| 3 | C2-C3-C4-C5 -88°; C3-C4-C5-C6 -57°; C4-C5-C6-C7 -58°; C5-C6-C7-C8 -179° | 0.006 |
| 4 | C2-C3-C4-C5 -124°; C3-C4-C5-C6 60°; C4-C5-C6-C7 178°; C5-C6-C7-C8 176° | 0.013 |
| 5 | C2-C3-C4-C5 87°; C3-C4-C5-C6 62°; C4-C5-C6-C7 -179°; C5-C6-C7-C8 177° | 0.038 |

### C#Cc1cc(NN)c2c(Cl)c(NN)ccc2n1

| conformer | shape | ΔE (eV) |
| --- | --- | --- |
| 1 | C4-C5-N6-N7 -15°; C5-N6-N7-H21 -42°; C9-C11-N12-N13 -159°; C11-N12-N13-H24 -145° | 0.000 |
| 2 | C4-C5-N6-N7 14°; C5-N6-N7-H21 98°; C9-C11-N12-N13 -156°; C11-N12-N13-H24 35° | 0.040 |
| 3 | C4-C5-N6-N7 -15°; C5-N6-N7-H21 145°; C9-C11-N12-N13 158°; C11-N12-N13-H24 -95° | 0.048 |
| 4 | C4-C5-N6-N7 -13°; C5-N6-N7-H21 -45°; C9-C11-N12-N13 65°; C11-N12-N13-H24 -90° | 0.122 |

### COc1ccc([C@H](CCN)N=O)cc1

| conformer | shape | ΔE (eV) |
| --- | --- | --- |
| 1 | C1-O2-C3-C4 0°; C5-C6-C7-C8 55°; C6-C7-C8-C9 63°; C7-C8-C9-N10 -180°; C8-C9-N10-H25 -67° | 0.000 |
| 2 | C1-O2-C3-C4 -1°; C5-C6-C7-C8 -124°; C6-C7-C8-C9 62°; C7-C8-C9-N10 176°; C8-C9-N10-H25 -177° | 0.005 |
| 3 | C1-O2-C3-C4 0°; C5-C6-C7-C8 64°; C6-C7-C8-C9 167°; C7-C8-C9-N10 -63°; C8-C9-N10-H25 -71° | 0.006 |
| 4 | C1-O2-C3-C4 0°; C5-C6-C7-C8 -126°; C6-C7-C8-C9 175°; C7-C8-C9-N10 -179°; C8-C9-N10-H25 -67° | 0.009 |
| 5 | C1-O2-C3-C4 -179°; C5-C6-C7-C8 -127°; C6-C7-C8-C9 176°; C7-C8-C9-N10 -179°; C8-C9-N10-H25 66° | 0.012 |

### C#CC[C@H](CN)CC=C

| conformer | shape | ΔE (eV) |
| --- | --- | --- |
| 1 | C2-C3-C4-C5 69°; C3-C4-C5-N6 63°; C4-C5-N6-H16 -167°; C3-C4-C7-C8 -55°; C4-C7-C8-C9 -112° | 0.000 |
| 2 | C2-C3-C4-C5 -66°; C3-C4-C5-N6 170°; C4-C5-N6-H16 -73°; C3-C4-C7-C8 -69°; C4-C7-C8-C9 118° | 0.003 |
| 3 | C2-C3-C4-C5 -173°; C3-C4-C5-N6 -178°; C4-C5-N6-H16 -66°; C3-C4-C7-C8 67°; C4-C7-C8-C9 -108° | 0.019 |
| 4 | C2-C3-C4-C5 -178°; C3-C4-C5-N6 178°; C4-C5-N6-H16 -166°; C3-C4-C7-C8 65°; C4-C7-C8-C9 118° | 0.028 |
| 5 | C2-C3-C4-C5 -58°; C3-C4-C5-N6 -63°; C4-C5-N6-H16 61°; C3-C4-C7-C8 -177°; C4-C7-C8-C9 -123° | 0.030 |

### COC(=O)COCOCP(C)C

| conformer | shape | ΔE (eV) |
| --- | --- | --- |
| 1 | C1-O2-C3-O4 -2°; O2-C3-C5-O6 162°; C3-C5-O6-C7 -90°; C5-O6-C7-O8 65°; O6-C7-O8-C9 74° | 0.000 |
| 2 | C1-O2-C3-O4 0°; O2-C3-C5-O6 176°; C3-C5-O6-C7 77°; C5-O6-C7-O8 66°; O6-C7-O8-C9 69° | 0.084 |
| 3 | C1-O2-C3-O4 0°; O2-C3-C5-O6 -16°; C3-C5-O6-C7 127°; C5-O6-C7-O8 -65°; O6-C7-O8-C9 -69° | 0.084 |
| 4 | C1-O2-C3-O4 0°; O2-C3-C5-O6 175°; C3-C5-O6-C7 77°; C5-O6-C7-O8 65°; O6-C7-O8-C9 67° | 0.093 |
| 5 | C1-O2-C3-O4 1°; O2-C3-C5-O6 23°; C3-C5-O6-C7 -173°; C5-O6-C7-O8 -63°; O6-C7-O8-C9 -67° | 0.120 |

### CCO[C@]1(CCCc2nccnn2)CNC[C@](/C=N\O)(C(F)F)C1

| conformer | shape | ΔE (eV) |
| --- | --- | --- |
| 1 | C1-C2-O3-C4 178°; C2-O3-C4-C5 58°; O3-C4-C5-C6 54°; C4-C5-C6-C7 -180°; C5-C6-C7-C8 -72°; O3 on C4 equatorial; C5 on C4 axial; C18 on C17 axial; C21 on C17 equatorial; hydrogen bond N15-H···O20 2.17 Å; hydrogen bond O20-H···N12 2.29 Å | 0.000 |
| 2 | C1-C2-O3-C4 177°; C2-O3-C4-C5 55°; O3-C4-C5-C6 56°; C4-C5-C6-C7 -179°; C5-C6-C7-C8 64°; O3 on C4 equatorial; C5 on C4 axial; C18 on C17 axial; C21 on C17 equatorial | 0.048 |
| 3 | C1-C2-O3-C4 -173°; C2-O3-C4-C5 -53°; O3-C4-C5-C6 -55°; C4-C5-C6-C7 173°; C5-C6-C7-C8 67°; O3 on C4 axial; C5 on C4 equatorial; C18 on C17 equatorial; C21 on C17 axial | 0.160 |
| 4 | C1-C2-O3-C4 173°; C2-O3-C4-C5 56°; O3-C4-C5-C6 -89°; C4-C5-C6-C7 -83°; C5-C6-C7-C8 -52°; O3 on C4 equatorial; C5 on C4 axial; C18 on C17 axial; C21 on C17 equatorial | 0.221 |
| 5 | C1-C2-O3-C4 -176°; C2-O3-C4-C5 65°; O3-C4-C5-C6 63°; C4-C5-C6-C7 -68°; C5-C6-C7-C8 -177°; O3 on C4 equatorial; C5 on C4 axial; C18 on C17 axial; C21 on C17 equatorial | 0.238 |